**Enthalpies of isomers (calculated, gas phase, 298.15 K)**

**C14H20N2O (±0.7 kcal/mol)**

isomer: relative enthalpy (kcal/mol)
- CN(C)N1CC[C@H](Cc2ccccc2)CC1=O: 29.2
- O=C(Nc1ccccc1)N1CCCCCCC1: 4.2
- C[C@H](c1ccccc1)[C@@H]1CNCC[C@H]1C(N)=O: 0.0

**C7H14NO3P (±0.2 kcal/mol)**

- CO/C(CC(=O)O)=N\CP(C)C: 0.8
- CO/C(CC(=O)O)=N/CP(C)C: 0.0

**C11H14ClNO4 (±0.3 kcal/mol)**

- O=[N+]([O-])[C@H]1CCC[C@@H](Oc2ccoc2Cl)CC1: 0.6
- O=[N+]([O-])[C@H]1CCC[C@H](Oc2ccoc2Cl)CC1: 0.0

**C10H16O2S (±0.6 kcal/mol)**

- C=CC[C@H](C=C)OC/C=C/[S@](C)=O: 95.8
- COC#C[C@]1(CCO)CCCSC1: 85.6
- C=C[C@H](C[C@@H](C=C)[S@](C)=O)C(C)=O: 68.0
- C=C[C@H](OC/C=C/CC(C)=O)SC: 66.0
- O=C(COC1CC1)C1CCSCC1: 58.2
- CS(=O)(=O)[C@H]1CCC=C[C@@H]1C1CC1: 58.1
- C=CC[C@H]1C=CCC[C@@H]1S(C)(=O)=O: 51.8
- C=C[C@H](C[C@@H](C=C)C(=O)OC)SC: 50.3
- C=C[C@H](S/C=C/C(C)C)C(=O)OC: 50.1
- CC(=O)CCC(=O)SCC1CCC1: 36.8
- C1CS[C@H]2OCC[C@@H]3OCC[C@@]32C1: 32.9
- C[C@H]1CCC[C@H]2CCS[C@]21C(=O)O: 0.0